Computed bonds broken and formed (gas phase, 298.15 K, bond dissociation enthalpies in kJ/mol, machine-learned potential, ±2 kJ/mol):

NCC=C(O)CN + bromine (BrBr) → NBr + NCC=C(O)CBr
Broken: N-C in NCC=C(O)CN 307.1, Br-Br in bromine (BrBr) 192.5
Formed: N-Br in NBr 217.8, C-Br in NCC=C(O)CBr 241.1
ΔH = 499.6 - 458.9 = 40.7 kJ/mol